Enthalpies of homolysis (calculated, gas phase, 298.15 K, from a machine-learned potential, ±0.5 kcal/mol)

NC1CCC(C2CC2)C1

bond	radicals formed	enthalpy of homolysis (kcal/mol)
C-H	NC1CCC(C2[CH]C2)C1 + [H] (hydrogen atom)	108.6
C-H	NC1CCC([C]2CC2)C1 + [H] (hydrogen atom)	106.0
N-H	[NH]C1CCC(C2CC2)C1 + [H] (hydrogen atom)	100.7
C-H	NC1[CH]C(C2CC2)CC1 + [H] (hydrogen atom)	97.8
C-H	NC1C[CH]C(C2CC2)C1 + [H] (hydrogen atom)	97.5
C-H	NC1[CH]CC(C2CC2)C1 + [H] (hydrogen atom)	97.0
C-C	NC1C[CH]CC1 + [CH]1CC1	95.4
C-H	NC1CC[C](C2CC2)C1 + [H] (hydrogen atom)	93.5
C-H	N[C]1CCC(C2CC2)C1 + [H] (hydrogen atom)	91.1
C-N	[NH2] (amino radical) + [CH]1CCC(C2CC2)C1	83.9

NC1CCC(Cl)C1

bond	radicals formed	enthalpy of homolysis (kcal/mol)
N-H	[NH]C1CCC(Cl)C1 + [H] (hydrogen atom)	100.1
C-H	NC1[CH]C(Cl)CC1 + [H] (hydrogen atom)	98.1
C-H	NC1[CH]CC(Cl)C1 + [H] (hydrogen atom)	97.5
C-H	NC1C[CH]C(Cl)C1 + [H] (hydrogen atom)	96.0
C-H	NC1CC[C](Cl)C1 + [H] (hydrogen atom)	94.9
C-H	N[C]1CCC(Cl)C1 + [H] (hydrogen atom)	90.5
C-N	[NH2] (amino radical) + ClC1C[CH]CC1	83.8
C-Cl	NC1C[CH]CC1 + [Cl] (chlorine atom)	83.2

NC1CCC(c2ccccc2)C1

bond	radicals formed	enthalpy of homolysis (kcal/mol)
C-H	NC1CCC(c2[c]cccc2)C1 + [H] (hydrogen atom)	113.1
C-H	NC1CCC(c2cc[c]cc2)C1 + [H] (hydrogen atom)	112.8
C-H	NC1CCC(c2c[c]ccc2)C1 + [H] (hydrogen atom)	112.2
N-H	[NH]C1CCC(c2ccccc2)C1 + [H] (hydrogen atom)	100.4
C-C	NC1C[CH]CC1 + [c]1ccccc1 (phenyl radical)	99.9
C-H	NC1[CH]CC(c2ccccc2)C1 + [H] (hydrogen atom)	98.5
C-H	NC1[CH]C(c2ccccc2)CC1 + [H] (hydrogen atom)	97.7
C-H	NC1C[CH]C(c2ccccc2)C1 + [H] (hydrogen atom)	96.9
C-H	N[C]1CCC(c2ccccc2)C1 + [H] (hydrogen atom)	90.6
C-N	[NH2] (amino radical) + [CH]1CCC(c2ccccc2)C1	84.2
C-H	NC1CC[C](c2ccccc2)C1 + [H] (hydrogen atom)	84.0

NCC1CCC(Br)C1

bond	radicals formed	enthalpy of homolysis (kcal/mol)
N-H	[NH]CC1CCC(Br)C1 + [H] (hydrogen atom)	98.9
C-H	NCC1[CH]CC(Br)C1 + [H] (hydrogen atom)	96.7
C-H	NCC1CC[C](Br)C1 + [H] (hydrogen atom)	96.3
C-H	NC[C]1CCC(Br)C1 + [H] (hydrogen atom)	95.4
C-H	NCC1C[CH]C(Br)C1 + [H] (hydrogen atom)	94.0
C-H	NCC1[CH]C(Br)CC1 + [H] (hydrogen atom)	93.7
C-H	N[CH]C1CCC(Br)C1 + [H] (hydrogen atom)	91.7
C-N	[NH2] (amino radical) + [CH2]C1CCC(Br)C1	86.1
C-C	[CH2]N + BrC1C[CH]CC1	79.4
C-Br	NCC1C[CH]CC1 + [Br] (bromine atom)	69.4

NCC1CCC(C(F)F)C1

bond	radicals formed	enthalpy of homolysis (kcal/mol)
C-F	NCC1CCC([CH]F)C1 + [F] (fluorine atom)	121.8
C-H	NCC1CCC([C](F)F)C1 + [H] (hydrogen atom)	101.2
N-H	[NH]CC1CCC(C(F)F)C1 + [H] (hydrogen atom)	99.8
C-H	NCC1[CH]C(C(F)F)CC1 + [H] (hydrogen atom)	97.3
C-H	NCC1CC[C](C(F)F)C1 + [H] (hydrogen atom)	97.0
C-H	NCC1C[CH]C(C(F)F)C1 + [H] (hydrogen atom)	97.0
C-H	NCC1[CH]CC(C(F)F)C1 + [H] (hydrogen atom)	96.9
C-H	NC[C]1CCC(C(F)F)C1 + [H] (hydrogen atom)	96.0
C-C	NCC1C[CH]CC1 + F[CH]F	93.0
C-H	N[CH]C1CCC(C(F)F)C1 + [H] (hydrogen atom)	91.9
C-N	[NH2] (amino radical) + [CH2]C1CCC(C(F)F)C1	85.6
C-C	[CH2]N + FC(F)C1C[CH]CC1	79.1

NCC1CCC(C2CC2)C1

bond	radicals formed	enthalpy of homolysis (kcal/mol)
C-H	NCC1CCC(C2[CH]C2)C1 + [H] (hydrogen atom)	108.6
C-H	NCC1CCC([C]2CC2)C1 + [H] (hydrogen atom)	105.9
N-H	[NH]CC1CCC(C2CC2)C1 + [H] (hydrogen atom)	99.5
C-H	NCC1[CH]C(C2CC2)CC1 + [H] (hydrogen atom)	96.9
C-H	NCC1C[CH]C(C2CC2)C1 + [H] (hydrogen atom)	96.8
C-H	NCC1[CH]CC(C2CC2)C1 + [H] (hydrogen atom)	96.7
C-H	NC[C]1CCC(C2CC2)C1 + [H] (hydrogen atom)	95.2
C-C	NCC1C[CH]CC1 + [CH]1CC1	94.8
C-H	NCC1CC[C](C2CC2)C1 + [H] (hydrogen atom)	92.8
C-H	N[CH]C1CCC(C2CC2)C1 + [H] (hydrogen atom)	92.1
C-N	[NH2] (amino radical) + [CH2]C1CCC(C2CC2)C1	85.4
C-C	[CH2]N + [CH]1CCC(C2CC2)C1	78.8

NCC1CCC(CN)C1

bond	radicals formed	enthalpy of homolysis (kcal/mol)
N-H	[NH]CC1CCC(CN)C1 + [H] (hydrogen atom)	99.7
C-H	NCC1[CH]C(CN)CC1 + [H] (hydrogen atom)	96.7
C-H	NCC1[CH]CC(CN)C1 + [H] (hydrogen atom)	96.6
C-H	NC[C]1CCC(CN)C1 + [H] (hydrogen atom)	95.6
C-H	N[CH]C1CCC(CN)C1 + [H] (hydrogen atom)	92.2
C-N	[NH2] (amino radical) + [CH2]C1CCC(CN)C1	85.4
C-C	[CH2]N + NCC1C[CH]CC1	78.8

NCC1CCC(F)C1

bond	radicals formed	enthalpy of homolysis (kcal/mol)
C-F	NCC1C[CH]CC1 + [F] (fluorine atom)	113.0
N-H	[NH]CC1CCC(F)C1 + [H] (hydrogen atom)	99.1
C-H	NCC1CC[C](F)C1 + [H] (hydrogen atom)	98.8
C-H	NCC1[CH]C(F)CC1 + [H] (hydrogen atom)	97.9
C-H	NCC1C[CH]C(F)C1 + [H] (hydrogen atom)	97.8
C-H	NCC1[CH]CC(F)C1 + [H] (hydrogen atom)	96.7
C-H	NC[C]1CCC(F)C1 + [H] (hydrogen atom)	95.7
C-H	N[CH]C1CCC(F)C1 + [H] (hydrogen atom)	91.7
C-N	[NH2] (amino radical) + [CH2]C1CCC(F)C1	85.6
C-C	[CH2]N + FC1C[CH]CC1	79.3